Bonds broken and formed (calculated, gas phase, 298.15 K, bond dissociation enthalpies in kJ/mol, machine-learned potential, ±2 kJ/mol)

N#CC(N)(C=O)CCF + C → CC=O + N#CC(N)CCF
Broken: C-C in N#CC(N)(C=O)CCF 264.5, C-H in C 438.0
Formed: C-C in CC=O 353.0, C-H in N#CC(N)CCF 343.6
ΔH = 702.5 - 696.6 = 5.9 kJ/mol

N#CC(N)(C=O)Cc1ccc(N)cc1 + [H][H] → N#CC(N)C=O + Cc1ccc(N)cc1
Broken: C-C in N#CC(N)(C=O)Cc1ccc(N)cc1 203.6, H-H in [H][H] 435.4
Formed: C-H in N#CC(N)C=O 287.4, C-H in Cc1ccc(N)cc1 369.5
ΔH = 639.0 - 656.9 = -17.9 kJ/mol

N#CC(N)(CBr)OC(F)(F)F + S → SCBr + N#CC(N)OC(F)(F)F
Broken: C-C in N#CC(N)(CBr)OC(F)(F)F 319.5, S-H in S 380.5
Formed: C-S in SCBr 302.5, C-H in N#CC(N)OC(F)(F)F 369.4
ΔH = 700.0 - 671.9 = 28.1 kJ/mol